Calculated positions (Å), relaxed molecules. Atoms in no particular order

{"atoms": ["H", "H", "H", "H", "H", "H", "C", "H", "O", "H", "N", "O", "H", "S", "C", "H", "C", "H", "H", "H", "C", "C", "H", "C", "C", "H"],
 "positions": [[0.714, 1.096, -0.817], [2.572, 2.843, 0.991], [1.289, 3.697, 1.848], [-1.122, 2.354, 0.433], [1.102, 1.234, 2.199], [-0.52, -2.656, 0.873], [1.494, 2.995, 1.041], [-1.567, -0.817, -1.679], [-0.814, -3.315, -2.615], [-3.121, -1.661, -1.915], [1.255, -1.263, -1.595], [0.48, -0.535, 0.43], [0.572, -3.601, -0.166], [-1.433, -3.159, -1.279], [-2.251, -1.56, -1.274], [1.2, -2.081, -2.198], [-0.09, -2.738, -0.123], [1.176, 3.461, 0.107], [-0.986, 2.599, 2.174], [2.167, 0.585, 0.039], [0.628, -1.481, -0.517], [-0.75, 1.914, 1.361], [-2.555, -1.31, -0.258], [1.091, 0.729, 0.141], [0.753, 1.683, 1.266], [-1.283, 0.981, 1.532]]}

SMILES: CC(C)COC(=N)C[S@@](C)=O

{"atoms": ["H", "F", "O", "C", "C", "C", "C", "H", "F", "H", "H", "C", "C", "C", "C", "H", "O", "C", "H", "H", "C", "C", "H", "H", "F", "H", "C", "H"],
 "positions": [[0.168, 0.258, 2.226], [-1.171, 2.223, 1.28], [3.138, -0.837, -0.027], [-0.954, -2.124, -0.904], [-1.392, -0.147, -2.178], [0.267, -0.096, -0.422], [2.115, 1.136, 2.586], [-1.933, 0.367, -2.962], [0.659, 3.355, 1.333], [-2.199, -2.701, -3.612], [-0.245, 1.585, -1.651], [1.258, 0.667, 0.409], [0.007, 2.327, 1.894], [-2.673, -2.242, -2.744], [-0.437, 0.541, -1.439], [-1.145, -3.168, -0.691], [2.984, 0.195, 1.949], [2.55, -0.096, 0.695], [1.562, 1.573, -0.125], [-3.456, -1.579, -3.106], [0.001, -1.439, -0.163], [-1.665, -1.49, -1.923], [0.551, -1.962, 0.608], [2.556, 2.131, 2.514], [-0.23, 2.663, 3.17], [-3.138, -3.036, -2.163], [0.797, 1.048, 1.817], [2.023, 0.854, 3.629]]}

SMILES: Cc1ccc([C@@H]2C(=O)OC[C@H]2C(F)(F)F)cc1

{"atoms": ["H", "H", "C", "H", "H", "O", "C", "O", "H", "C", "C", "Br"],
 "positions": [[0.49, 1.794, 1.973], [-1.302, 0.34, 0.993], [-0.376, -0.018, -0.914], [1.3, -1.264, -0.447], [0.179, -1.928, -1.685], [-0.675, 0.378, -2.016], [0.265, -1.378, -0.755], [1.749, 0.751, 0.81], [-1.064, 1.773, 0.001], [0.645, 1.146, 1.094], [-0.605, 0.835, 0.313], [-0.604, -2.428, 0.629]]}

SMILES: O=CCC(=O)CBr

{"atoms": ["C", "H", "O", "C", "H", "O", "N", "H", "C", "H", "N", "H", "H", "H", "H", "C", "S", "C", "C"],
 "positions": [[-2.645, 2.121, 0.515], [0.821, -1.547, -1.79], [1.779, -2.858, 0.877], [-3.8, 1.853, 0.296], [2.279, -0.721, -1.292], [2.589, -3.326, -1.162], [0.677, -0.566, 0.06], [-0.662, 0.607, 1.664], [0.175, 0.665, -0.177], [-1.169, 2.972, 1.743], [-0.419, 1.232, 0.912], [0.69, -0.953, 0.991], [2.891, -4.108, -0.683], [-4.813, 1.62, 0.085], [-0.82, 3.035, 0.013], [-1.241, 2.422, 0.807], [0.308, 1.407, -1.657], [1.429, -1.296, -0.92], [1.932, -2.561, -0.281]]}

SMILES: C#CCNC(=S)NCC(=O)O

{"atoms": ["C", "C", "H", "O", "H", "C", "H", "C", "C", "H", "H", "O", "C", "C", "H", "H", "N", "C", "C", "H", "C", "N"],
 "positions": [[-0.047, -1.229, 0.353], [-0.41, 0.408, -1.497], [1.288, 1.493, -2.196], [-2.648, 0.339, 0.255], [0.196, 0.968, -3.488], [-1.696, 0.445, -1.853], [0.893, 2.025, 0.222], [1.3, 0.696, 1.847], [0.783, 1.019, 0.602], [-2.04, 0.621, -2.858], [-0.577, -1.973, -0.227], [-3.86, -0.118, -1.489], [0.637, 0.688, -2.535], [1.149, -0.6, 2.342], [0.366, -2.566, 1.981], [1.264, -0.192, -2.675], [2.132, -1.225, 4.658], [0.096, 0.064, -0.147], [0.476, -1.565, 1.591], [1.816, 1.438, 2.438], [1.69, -0.944, 3.625], [-2.808, 0.204, -0.948]]}

SMILES: C/C(=C/[N+](=O)[O-])c1ccc(C#N)cc1

{"atoms": ["N", "H", "C", "C", "C", "H", "H", "C", "C", "C", "C", "H", "H", "C", "H", "H", "H", "H", "H", "H", "H", "O", "H"],
 "positions": [[2.066, 2.745, -0.125], [-1.481, -0.5, 2.5], [-0.474, -1.434, -0.639], [0.594, -2.188, -1.27], [-1.63, 0.416, 0.547], [-1.776, 1.415, 0.132], [1.156, -3.944, -2.304], [0.364, -3.383, -1.83], [-1.56, 0.498, 2.072], [0.794, 2.058, -0.09], [0.881, 0.538, 0.022], [-0.692, 1.068, 2.402], [1.587, -1.766, -1.272], [-0.402, -0.223, -0.047], [0.221, 2.299, -0.988], [0.204, 2.434, 0.749], [2.601, 2.413, -0.917], [2.609, 2.475, 0.685], [-0.622, -3.828, -1.815], [-2.449, 0.978, 2.477], [-2.502, -0.17, 0.254], [1.964, -0.001, 0.141], [-1.454, -1.901, -0.683]]}

SMILES: C=C/C=C(/CC)C(=O)CN